Isomers (calculated, isolated molecules, 298.15 K)

C14H21NO (±0.3 kcal/mol):

isomer: enthalpy above the lowest of these (kcal/mol)
- C(#C[C@@H]1CC[C@H]2CNCC[C@@H]21)[C@@H]1CCCO1: 7.2
- C(#C[C@@H]1CC[C@@H]2CNCC[C@H]21)[C@@H]1CCCO1: 1.2
- C(#C[C@H]1CCCO1)[C@@H]1CC[C@@H]2CNCC[C@@H]21: 0.5
- C(#C[C@@H]1CC[C@@H]2CNCC[C@@H]21)[C@@H]1CCCO1: 0.0

C14H15N5O (±0.3 kcal/mol):

- O=C(Nc1cccc2nncnc12)[C@@H]1C[C@H]2NCC[C@@H]21: 25.3
- O=C(Nc1cccc2nncnc12)[C@@H]1C[C@@H]2NCC[C@H]21: 24.9
- O=C(Nc1cccc2nncnc12)[C@@H]1C[C@H]2NCC[C@H]21: 0.2
- O=C(Nc1cccc2nncnc12)[C@@H]1C[C@@H]2NCC[C@@H]21: 0.0

C8H10F3N5O5S (±0.3 kcal/mol):

- C[C@@]1(N(N)C[C@@H](S)OC(F)(F)F)Oc2[nH]nc([N+](=O)[O-])c2O1: 1.3
- C[C@@]1(N(N)C[C@H](S)OC(F)(F)F)Oc2[nH]nc([N+](=O)[O-])c2O1: 0.0

C13H15NO2 (±0.3 kcal/mol):

- CC(=O)NCC(=O)/C=C\Cc1ccccc1: 1.6
- CC(=O)NCC(=O)/C=C/Cc1ccccc1: 0.0

C11H15F2N7O3S (±0.3 kcal/mol):

- CSC(F)(F)[C@@H]1OCc2nc([C@@H](O)Nc3nnnn3C)n(C)c2O1: 3.1
- CSC(F)(F)[C@@H]1OCc2nc([C@H](O)Nc3nnnn3C)n(C)c2O1: 0.0

C8H9NOS (±0.2 kcal/mol):

- C/C(=C/C(N)=O)c1cccs1: 1.6
- C/C(=C\C(N)=O)c1cccs1: 0.0

C11H9F3O2S (±0.7 kcal/mol):

- O=S1(=O)CCC=C1c1ccc(C(F)(F)F)cc1: 28.5
- O=C(/C=C\S)OCc1ccc(C(F)(F)F)cc1: 17.6
- CSC(=O)CC(=O)c1ccc(C(F)(F)F)cc1: 10.4
- COC(=O)c1ccc2c(c1)C[C@@H](C(F)(F)F)S2: 0.0

C7H4FN3 (±0.5 kcal/mol):

- Fc1cccc2cnnnc12: 19.0
- Fc1ccc2cnnnc2c1: 15.5
- Fc1ccc2nncnc2c1: 0.0